Computed enthalpies of isomers (gas phase, 298.15 K)

C4H6BFO2 (±0.8 kJ/mol)

isomer: relative enthalpy (kJ/mol)
C=C(/C=C\F)B(O)O: 0.0
C=C(/C=C/F)B(O)O: 0.4

C14H23NO2SSi (±3 kJ/mol)

C[Si](C)(C)N1CCC[C@@H](S(=O)(=O)c2ccccc2)C1: 0.0
C[Si](C)(C)[C@@](N)(COC1CSC1)c1cccc(O)c1: 124.6

C11H20N2O3 (±1.1 kJ/mol)

C[C@@H](C/C=N/O)[C@@]1(C)CCOC[C@H]1/C=N/O: 0.0
C[C@@H](C/C=N/O)[C@@]1(C)CCOC[C@@H]1/C=N/O: 4.6
C[C@@H](C/C=N/O)[C@@]1(C)CCOC[C@@H]1/C=N\O: 6.7
C[C@@H](C/C=N/O)[C@@]1(C)CCOC[C@H]1/C=N\O: 8.0

C14H19ClN4O4S (±1.4 kJ/mol)

CNCS[C@@H]1C[C@@H](C(=O)[C@@H](C(=O)O)c2cnccn2)[C@](Cl)(NO)C1: 0.0
CNCS[C@@H]1C[C@@H](C(=O)[C@@H](C(=O)O)c2cnccn2)[C@@](Cl)(NO)C1: 3.7
CNCS[C@@H]1C[C@@H](C(=O)[C@H](C(=O)O)c2cnccn2)[C@](Cl)(NO)C1: 6.0
CNCS[C@@H]1C[C@@H](C(=O)[C@H](C(=O)O)c2cnccn2)[C@@](Cl)(NO)C1: 18.5

C7H14Si (±1.5 kJ/mol)

C=C/C=C/[Si](C)(C)C: 0.0
C#CCC[Si](C)(C)C: 64.7
CC(C)/C=C/C=C/[SiH3]: 107.0
CC(C)(C)C=C=C[SiH3]: 149.3
[SiH3]C/C=C/C1CCC1: 151.4

C7H10O4S (±2 kJ/mol)

CSCC(=O)OC(=O)CC(C)=O: 0.0
COC(=O)C(=O)CCC(=O)SC: 23.4
CS/C=C/C(=O)OCOC(C)=O: 25.7
C[S@@](=O)/C=C/C(=O)CCC(=O)O: 95.2
CS(=O)(=O)OCCc1ccco1: 103.8
CS(=O)(=O)[C@@H]1C[C@H]1/C=C/C(=O)O: 114.9
CC(=O)OCC(=O)SC[C@@H]1CO1: 115.4
CS(=O)(=O)[C@@H]1C=C(CC(=O)O)C1: 123.7
CC#C[C@@H](CS(C)(=O)=O)C(=O)O: 151.8
CC(=O)[C@@H]1C[C@H]1S(=O)(=O)CC=O: 160.5
COC(=O)CC=C=CS(C)(=O)=O: 204.7
CS(=O)(=O)[C@@H](C=O)/C=C\[C@@H]1CO1: 267.3

C6H6BrNO (±0.8 kJ/mol)

N#CC[C@@H](C=O)/C=C\Br: 0.0
N#CC[C@@H](C=O)/C=C/Br: 4.1

C11H10S (±0.9 kJ/mol)

CC#C[C@H]1[C@@H]2[C@@H](c3cccs3)[C@H]12: 0.0
CC#C[C@@H]1[C@@H]2[C@H](c3cccs3)[C@H]12: 7.0